Calculated electron affinities of radicals (isolated molecules, 298.15 K, ±0.6 kcal/mol)

radical: anion, electron affinity (kcal/mol)
- CN(C)[C]1CCC(N(C)C)C1=O: CN(C)[C-]1CCC(N(C)C)C1=O, 29.2
- CN(C)[C]1CCC(c2ccco2)C1=O: CN(C)[C-]1CCC(c2ccco2)C1=O, 31.1
- CN(C)C1CC[C](c2ccco2)C1=O: CN(C)C1CC[C-](c2ccco2)C1=O, 44.5